Calculated reaction enthalpies from bond strengths (gas phase, 298.15 K, bond dissociation enthalpies in kcal/mol, ±0.5 kcal/mol):

CC(C)CC=CC(=O)N=[N+]=[N-] + F → CC(C)CC=CF + [N-]=[N+]=NC=O; broken C-C in CC(C)CC=CC(=O)N=[N+]=[N-] 103.6, F-H in F 136.3; formed C-F in CC(C)CC=CF 124.3, C-H in [N-]=[N+]=NC=O 94.9; ΔH 239.9 - 219.2 = 20.7 kcal/mol

CC(C)CC=CC(=O)O + Cl → CC(C)Cl + CC=CC(=O)O; broken C-C in CC(C)CC=CC(=O)O 72.0, Cl-H in Cl 103.0; formed C-Cl in CC(C)Cl 85.3, C-H in CC=CC(=O)O 85.9; ΔH 175.0 - 171.2 = 3.8 kcal/mol

CC(C)CC=CC(C)(C)C + C → CC(C)C + CC=CC(C)(C)C; broken C-C in CC(C)CC=CC(C)(C)C 73.9, C-H in C 104.7; formed C-C in CC(C)C 88.2, C-H in CC=CC(C)(C)C 87.5; ΔH 178.6 - 175.7 = 2.9 kcal/mol

CC(C)CC=CCC(=O)O + ClCl → CC(C)CC=CCl + O=C(O)CCl; broken C-C in CC(C)CC=CCC(=O)O 97.2, Cl-Cl in ClCl 57.8; formed C-Cl in CC(C)CC=CCl 95.8, C-Cl in O=C(O)CCl 75.9; ΔH 155.0 - 171.7 = -16.7 kcal/mol